Computed tautomers (isolated molecules, 298.15 K, ±0.016 eV)

| tautomer A | tautomer B | ΔH (A to B) (eV) | ΔG (A to B) (eV) | B at equilibrium (%) |
| --- | --- | --- | --- | --- |
| CC(N=O)c1ccco1 | CC(=NO)c1ccco1 | -0.870 | -0.832 | >99 |
| CC(N=O)c1cccs1 | CC(=NO)c1cccs1 | -0.868 | -0.829 | >99 |
| CC(O)=CC(S)=NO | CC(=O)CC(S)=NO | -0.303 | -0.334 | >99 |
| C=C(O)CC(=S)NO | CC(=O)CC(S)=NO | -0.464 | -0.515 | >99 |
| CC(=O)C=C(S)NO | CC(=O)CC(S)=NO | -0.412 | -0.428 | >99 |
| CC(=O)CC(=S)NO | CC(=O)CC(S)=NO | 0.082 | 0.059 | 9 |